Conformers (calculated, gas phase, atoms numbered as in the SMILES, hydrogens last, machine-learned potential, ±0.1 kcal/mol)

**CSc1cc2nsc(C(=O)O)c2c(N(C)B(O)O)c1SC**

conformer	shape	ΔE (kcal/mol)
1	C1-S2-C3-C4 -2°; S7-C8-C9-O10 -157°; C8-C9-O11-H26 -176°; C12-C13-N14-C15 -101°; C13-N14-B16-O17 10°	0.00
2	C1-S2-C3-C4 -112°; S7-C8-C9-O10 152°; C8-C9-O11-H26 175°; C12-C13-N14-C15 100°; C13-N14-B16-O17 -179°	3.21
3	C1-S2-C3-C4 -110°; S7-C8-C9-O10 150°; C8-C9-O11-H26 174°; C12-C13-N14-C15 -73°; C13-N14-B16-O17 -2°	5.50
4	C1-S2-C3-C4 112°; S7-C8-C9-O10 72°; C8-C9-O11-H26 -178°; C12-C13-N14-C15 -105°; C13-N14-B16-O17 -175°	5.51
5	C1-S2-C3-C4 -109°; S7-C8-C9-O10 -83°; C8-C9-O11-H26 178°; C12-C13-N14-C15 -88°; C13-N14-B16-O17 171°	7.16

**N#CCOC(=S)CCC(=O)O**

conformer	shape	ΔE (kcal/mol)
1	C2-C3-O4-C5 -178°; C3-O4-C5-S6 -4°; O4-C5-C7-C8 -29°; C5-C7-C8-C9 -59°; C7-C8-C9-O10 2°	0.00
2	C2-C3-O4-C5 -77°; C3-O4-C5-S6 -2°; O4-C5-C7-C8 -84°; C5-C7-C8-C9 177°; C7-C8-C9-O10 -3°	0.41
3	C2-C3-O4-C5 -180°; C3-O4-C5-S6 0°; O4-C5-C7-C8 -78°; C5-C7-C8-C9 178°; C7-C8-C9-O10 -1°	0.46
4	C2-C3-O4-C5 -78°; C3-O4-C5-S6 2°; O4-C5-C7-C8 27°; C5-C7-C8-C9 61°; C7-C8-C9-O10 -1°	0.51
5	C2-C3-O4-C5 -179°; C3-O4-C5-S6 -7°; O4-C5-C7-C8 -86°; C5-C7-C8-C9 58°; C7-C8-C9-O10 -99°	0.74

**NC[C@H]1C[C@H](CO)C(=O)O1**

conformer	shape	ΔE (kcal/mol)
1	H11-N1-C2-C3 -60°; N1-C2-C3-C4 -56°; C4-C5-C6-O7 178°; C5-C6-O7-H21 53°; hydrogen bond O7-H···O9 2.09 Å	0.00
2	H11-N1-C2-C3 -178°; N1-C2-C3-C4 178°; C4-C5-C6-O7 -180°; C5-C6-O7-H21 45°; hydrogen bond O7-H···O9 2.15 Å	0.25
3	H11-N1-C2-C3 167°; N1-C2-C3-C4 -57°; C4-C5-C6-O7 -51°; C5-C6-O7-H21 -154°	0.28
4	H11-N1-C2-C3 55°; N1-C2-C3-C4 -177°; C4-C5-C6-O7 -180°; C5-C6-O7-H21 46°; hydrogen bond O7-H···O9 2.16 Å	0.57
5	H11-N1-C2-C3 -61°; N1-C2-C3-C4 -177°; C4-C5-C6-O7 -52°; C5-C6-O7-H21 -168°	0.97

**NC[C@H]1C[C@@H](CO)C(=O)O1**

conformer	shape	ΔE (kcal/mol)
1	H11-N1-C2-C3 172°; N1-C2-C3-C4 -58°; C4-C5-C6-O7 -179°; C5-C6-O7-H21 -55°; hydrogen bond O7-H···O9 2.09 Å	0.00
2	H11-N1-C2-C3 65°; N1-C2-C3-C4 178°; C4-C5-C6-O7 -179°; C5-C6-O7-H21 -54°; hydrogen bond O7-H···O9 2.09 Å	0.47
3	H11-N1-C2-C3 56°; N1-C2-C3-C4 -177°; C4-C5-C6-O7 -179°; C5-C6-O7-H21 -55°; hydrogen bond O7-H···O9 2.10 Å	0.82
4	H11-N1-C2-C3 -62°; N1-C2-C3-C4 -178°; C4-C5-C6-O7 61°; C5-C6-O7-H21 75°	1.13
5	H11-N1-C2-C3 -55°; N1-C2-C3-C4 -60°; C4-C5-C6-O7 61°; C5-C6-O7-H21 75°	1.19

**C#CCCC(=O)/C=C\C=O**

conformer	shape	ΔE (kcal/mol)
1	C2-C3-C4-C5 -179°; C3-C4-C5-O6 2°; C4-C5-C7-C8 165°; C7-C8-C9-O10 176°	0.00
2	C2-C3-C4-C5 -64°; C3-C4-C5-O6 -75°; C4-C5-C7-C8 154°; C7-C8-C9-O10 176°	1.13
3	C2-C3-C4-C5 56°; C3-C4-C5-O6 -125°; C4-C5-C7-C8 -141°; C7-C8-C9-O10 -175°	1.29
4	C2-C3-C4-C5 -64°; C3-C4-C5-O6 -76°; C4-C5-C7-C8 -169°; C7-C8-C9-O10 -175°	1.51